Geometry and vibrations (calculated, gas phase, Å, at the energy minimum)

CC(C)/C(=C/[SiH3])C1CC1, C8H16Si

Harmonic vibrations (cm^-1): 32, 80, 132, 162, 185, 201, 226, 252, 277, 285, 318, 320, 444, 547, 587, 663, 675, 749, 788, 808, 836, 858, 898, 930, 932, 950, 959, 971, 974, 979, 1045, 1060, 1095, 1114, 1136, 1138, 1168, 1209, 1214, 1227, 1308, 1348, 1369, 1398, 1416, 1430, 1470, 1495, 1500, 1509, 1515, 1519, 1647, 2229, 2243, 2256, 3032, 3035, 3037, 3103, 3107, 3110, 3113, 3122, 3144, 3146, 3152, 3233, 3246
Zero-point energy: 566 kJ/mol
Entropy at 298.15 K (vibrations below 60 cm^-1 counted as 60): 432.6 J/(mol K)
Rotational constants (GHz): 1.801, 0.944, 0.732

25
CC(C)/C(=C/[SiH3])C1CC1 C8H16Si
H 0.8320 1.7494 1.8002
Si -1.7672 1.2987 2.2137
H -3.2227 1.3101 2.4695
C -0.4184 -2.1607 -1.2944
H -1.1300 -2.5748 -0.5805
C 1.3630 0.8175 1.6792
H 0.3845 0.9945 -2.4822
C 0.8167 -0.1949 0.7125
H -2.3907 0.7271 -0.1599
C 2.0457 0.6101 0.3603
H 1.4737 -0.3441 -2.1062
H 0.2731 -0.5194 -3.3841
H 1.8405 0.4502 2.5743
H -1.1211 0.4494 3.2320
H -0.5989 -2.6216 -2.2656
H 1.9302 1.3918 -0.3749
C -1.5211 0.6518 0.4902
H 2.9961 0.0984 0.3406
H -1.2763 2.6836 2.3857
C 0.4560 -0.0897 -2.3988
H -1.5590 -0.4215 -1.7749
C -0.4620 0.0029 -0.0274
C -0.5575 -0.6410 -1.3974
H 1.0261 -1.2269 0.9667
H 0.5871 -2.4407 -0.9785

CS(=O)(=O)OCCl, C2H5ClO3S

Harmonic vibrations (cm^-1): 19, 52, 142, 199, 267, 316, 333, 470, 524, 548, 770, 822, 854, 986, 990, 1010, 1040, 1218, 1256, 1368, 1383, 1406, 1463, 1466, 1518, 3076, 3097, 3174, 3182, 3195
Zero-point energy: 216 kJ/mol
Entropy at 298.15 K (vibrations below 60 cm^-1 counted as 60): 379.6 J/(mol K)
Rotational constants (GHz): 4.276, 0.942, 0.917

12
CS(=O)(=O)OCCl C2H5ClO3S
H 0.9757 -2.4491 -0.8878
C -0.6870 1.6729 0.7148
C 0.6817 -1.4338 -1.1392
O -0.1928 0.7374 -0.2423
S 0.1699 -0.6954 0.3637
O -1.0260 -1.3080 0.8347
Cl -1.0313 3.1588 -0.1505
H 0.0714 1.8736 1.4649
H 1.5245 -0.8742 -1.5308
H -1.6078 1.3035 1.1547
O 1.2778 -0.5514 1.2463
H -0.1560 -1.4343 -1.8286

COC1(NC(=O)c2cncnn2)CCCC1, C10H14N4O2

Harmonic vibrations (cm^-1): 31, 37, 51, 77, 91, 97, 150, 162, 201, 235, 257, 303, 325, 378, 388, 398, 451, 480, 528, 636, 642, 659, 677, 729, 750, 778, 796, 808, 828, 885, 899, 928, 952, 987, 1006, 1019, 1040, 1050, 1066, 1079, 1106, 1138, 1143, 1179, 1182, 1200, 1216, 1220, 1239, 1262, 1268, 1275, 1317, 1334, 1337, 1351, 1376, 1395, 1446, 1474, 1484, 1496, 1497, 1507, 1514, 1524, 1559, 1574, 1612, 1751, 3029, 3059, 3067, 3070, 3079, 3096, 3106, 3116, 3132, 3144, 3160, 3209, 3213, 3568
Zero-point energy: 645 kJ/mol
Entropy at 298.15 K (vibrations below 60 cm^-1 counted as 60): 512.2 J/(mol K)
Rotational constants (GHz): 1.331, 0.273, 0.261

30
COC1(NC(=O)c2cncnn2)CCCC1 C10H14N4O2
N 0.1809 0.2817 3.1502
H -0.6731 1.8862 -2.2719
H 1.3331 -1.1003 -1.4392
C 0.5028 -0.5409 -1.8716
N -0.1540 -0.1076 0.5147
C -1.2197 -2.2365 -2.3273
H -0.5104 -2.5176 -0.2875
O -1.6689 0.3850 -1.2237
H 0.5655 -1.8935 -3.5781
H 2.8147 2.0897 2.1499
C -0.1656 -1.3266 -3.0056
H -2.2709 2.2651 -1.6010
N 2.2737 1.7847 4.1317
C -1.1854 -1.8630 -0.8391
H -0.8591 2.1721 -0.5306
H -0.9989 -3.2923 -2.4699
O 1.6529 1.2457 0.0885
H -2.1632 -1.8839 -0.3603
H 1.4410 1.2705 5.9575
C 1.3526 1.1687 4.8856
H -0.7177 -0.4246 1.2905
C -0.6023 -0.4548 -0.8207
H 0.8935 0.4249 -2.1716
C -1.3347 1.7474 -1.4157
C 0.8800 0.6875 0.8499
N 0.3275 0.4360 4.4648
H -0.6546 -0.6394 -3.6938
C 2.1146 1.6250 2.8297
H -2.2068 -2.0499 -2.7427
C 1.0523 0.8607 2.3373

N#CCOc1ccccc1COc1ccno1, C12H10N2O3

Harmonic vibrations (cm^-1): 27, 32, 46, 60, 80, 123, 141, 172, 211, 254, 313, 318, 344, 357, 443, 462, 497, 533, 579, 616, 626, 629, 662, 704, 752, 760, 776, 786, 844, 881, 898, 911, 919, 921, 964, 976, 1000, 1004, 1030, 1038, 1056, 1066, 1079, 1142, 1179, 1219, 1227, 1259, 1265, 1306, 1319, 1331, 1355, 1379, 1401, 1406, 1474, 1494, 1504, 1536, 1545, 1638, 1654, 1657, 2294, 3071, 3104, 3134, 3164, 3178, 3194, 3206, 3215, 3248, 3301
Zero-point energy: 534 kJ/mol
Entropy at 298.15 K (vibrations below 60 cm^-1 counted as 60): 509.9 J/(mol K)
Rotational constants (GHz): 0.629, 0.413, 0.301

27
N#CCOc1ccccc1COc1ccno1 C12H10N2O3
H 2.5947 -0.8961 1.5207
C -1.1654 -2.5365 1.2233
O 0.5726 1.8548 0.1656
C 1.8769 -0.2921 0.9741
C -1.6461 -2.4991 -0.0812
C 0.1715 0.4540 -2.5235
H -1.1897 4.2790 1.2153
O 0.9106 -0.3787 -1.6544
H -2.5410 -3.0427 -0.3467
H -0.7065 0.8648 -2.0244
O 1.5307 0.7467 1.9247
C -0.9735 -1.7784 -1.0600
N -0.5735 -0.7996 -4.7114
H 0.3682 -1.8483 2.5589
H 0.8242 1.2785 -2.7990
C 0.6741 -1.0976 0.5826
C -0.2429 -0.2490 -3.7505
H 2.3552 0.1524 0.1069
H -1.3355 -1.7752 -2.0781
C 0.7466 1.7179 1.4834
C -0.5467 3.4183 1.1344
C 0.0671 2.6766 2.1693
N -0.2771 2.9600 -0.0619
H 0.0179 2.8147 3.2314
C -0.0090 -1.8401 1.5443
C 0.1835 -1.0811 -0.7240
H -1.6869 -3.1034 1.9803

CC(C)(C)/C=C\[C@H](C=O)c1ccc(N)cc1, C14H19NO

Harmonic vibrations (cm^-1): 22, 36, 50, 56, 104, 132, 148, 194, 226, 244, 262, 266, 282, 291, 332, 343, 365, 374, 388, 415, 417, 429, 466, 537, 586, 617, 626, 651, 718, 731, 744, 756, 801, 829, 838, 847, 908, 933, 947, 950, 958, 963, 973, 1016, 1027, 1033, 1052, 1063, 1089, 1107, 1145, 1198, 1206, 1230, 1245, 1247, 1275, 1294, 1308, 1339, 1340, 1358, 1396, 1400, 1412, 1423, 1449, 1471, 1486, 1491, 1497, 1509, 1515, 1530, 1555, 1631, 1656, 1674, 1702, 1780, 2923, 3021, 3025, 3030, 3048, 3096, 3098, 3105, 3107, 3110, 3116, 3128, 3161, 3168, 3172, 3181, 3192, 3568, 3671
Zero-point energy: 789 kJ/mol
Entropy at 298.15 K (vibrations below 60 cm^-1 counted as 60): 539.2 J/(mol K)
Rotational constants (GHz): 0.668, 0.367, 0.279

35
CC(C)(C)/C=C\[C@H](C=O)c1ccc(N)cc1 C14H19NO
H 1.1171 -0.8283 0.9497
C -0.0691 2.5107 2.0165
H -1.0173 -1.3099 1.3883
C -1.0066 0.6970 0.7063
H 1.4555 0.2620 -1.2886
H -3.1142 -0.2201 2.0877
C -1.4188 -1.3694 -0.7293
H 0.8671 -2.5828 1.0640
H -1.4484 1.1955 -1.3323
H 1.5778 -3.2562 -2.5806
H 0.3287 2.8722 2.9560
C 1.3979 -1.7927 0.5311
C -0.6326 2.8729 -0.2883
C 1.7161 -3.1757 -1.5017
H -0.5073 -2.2199 -2.3551
C -1.5351 -0.7251 0.6236
C -0.5059 1.1970 1.9072
C -1.0682 1.5594 -0.3872
H -0.6780 3.5220 -1.1534
H 1.6711 -0.7223 -2.7414
C 1.8331 -0.6896 -1.6633
C -0.3301 -1.8273 -1.3568
H -0.4429 0.5472 2.7719
C 1.1306 -1.8636 -0.9703
O -3.9393 -1.0174 0.4389
C -2.9850 -0.6623 1.0827
H 2.4655 -1.9293 0.7105
H 0.3619 5.0573 1.9272
H -0.0309 5.3076 0.3324
C -0.1287 3.3674 0.9168
H 2.7853 -3.2256 -1.2917
H 2.9083 -0.7330 -1.4794
H -2.3609 -1.4524 -1.2576
H 1.2345 -4.0344 -1.0329
N 0.3690 4.6688 0.9991

CSC1(CO)CC1, C5H10OS

Harmonic vibrations (cm^-1): 73, 118, 159, 191, 214, 299, 328, 373, 411, 521, 612, 737, 787, 857, 930, 942, 952, 977, 999, 1047, 1054, 1084, 1092, 1188, 1191, 1281, 1325, 1355, 1364, 1436, 1467, 1474, 1491, 1502, 1518, 3001, 3047, 3083, 3137, 3140, 3148, 3151, 3230, 3246, 3772
Zero-point energy: 379 kJ/mol
Entropy at 298.15 K (vibrations below 60 cm^-1 counted as 60): 376.0 J/(mol K)
Rotational constants (GHz): 2.564, 1.978, 1.461

17
CSC1(CO)CC1 C5H10OS
H 1.4430 1.2043 0.2093
H 0.6253 -1.2707 1.8144
H 0.6500 -0.6252 -3.2168
H -0.5256 2.3805 -0.4719
H 0.6356 1.1930 1.7790
H -2.2944 -0.8872 0.8319
H -1.4912 0.0572 2.1722
H 1.1406 -1.4635 -1.7322
C -0.3404 0.0179 0.2931
C -0.1169 -1.2740 1.0285
C -1.3816 -0.4901 1.2478
C 0.4647 1.2240 0.7025
O -0.2065 2.4369 0.4353
H 1.5594 0.2505 -1.9774
C 0.8062 -0.5149 -2.1465
S -0.7812 -0.0491 -1.4299
H -0.1870 -2.1895 0.4608